## Isomers, calculated (gas phase, 298.15 K)

### C14H23F3N2O2S (±1.3 kJ/mol)

isomer: ΔH relative to the lowest isomer listed (kJ/mol)
C[C@]12CCC[C@H](C(=O)OCN)[C@H](C(F)(F)F)C[C@@H]1SCNC2: 0.0
C[C@]12CCC[C@H](C(=O)OCN)[C@@H](C(F)(F)F)C[C@@H]1SCNC2: 2.4
C[C@]12CCC[C@H](C(=O)OCN)[C@H](C(F)(F)F)C[C@H]1SCNC2: 6.7
C[C@]12CCC[C@H](C(=O)OCN)[C@@H](C(F)(F)F)C[C@H]1SCNC2: 11.4

### C4H9BrOS (±1.4 kJ/mol)

CSCC[C@H](O)Br: 0.0
C[S@](=O)CCCBr: 63.7

### C15H18N2 (±1.1 kJ/mol)

C[C@H](c1ccc2ccccc2n1)[C@@H]1CCNC1: 0.0
C[C@H](c1ccc2ccccc2n1)[C@H]1CCNC1: 0.2

### C11H12BrClO2 (±3 kJ/mol)

O=C(O)CCC[C@H](Br)c1ccc(Cl)cc1: 0.0
C[C@H](CBr)OC(=O)Cc1ccc(Cl)cc1: 32.0